# Computed electron affinities of radicals (isolated molecules, 298.15 K, from a machine-learned potential, ±0.5 kcal/mol)

| radical | anion | electron affinity (kcal/mol) |
| --- | --- | --- |
| CC(C)[C](N)C(=O)OCC=O | CC(C)[C-](N)C(=O)OCC=O | 32.4 |
| CC(C)C([NH])C(=O)OCC=O | CC(C)C([NH-])C(=O)OCC=O | 36.1 |
| [CH2]C(=O)OC1CCN(CC)C1 | [CH2-]C(=O)OC1CCN(CC)C1 | 42.2 |
| N#C[CH]NC(=O)c1cccc(Cl)c1 | N#C[CH-]NC(=O)c1cccc(Cl)c1 | 43.4 |
| COC(=O)[CH]N(C)C(=O)CCCl | COC(=O)[CH-]N(C)C(=O)CCCl | 48.9 |
| CC(C)C(N)C(=O)O[CH]C=O | CC(C)C(N)C(=O)O[CH-]C=O | 49.5 |
| CP(C)(=O)c1ccc([O])o1 | CP(C)(=O)c1ccc([O-])o1 | 55.0 |
| [CH2]C(=O)Oc1nc(C(F)(F)F)c[nH]1 | [CH2-]C(=O)Oc1nc(C(F)(F)F)c[nH]1 | 66.9 |
| CC(=O)OC1=NC(C(F)(F)F)=C[N]1 | CC(=O)Oc1nc(C(F)(F)F)c[n-]1 | 84.6 |
| N#CC[N]C(=O)c1cccc(Cl)c1 | N#CC[N-]C(=O)c1cccc(Cl)c1 | 87.8 |